Electron affinities of radicals, computed (isolated molecules, 298.15 K, machine-learned potential, ±0.03 eV)

radical: anion; electron affinity (eV)
[NH]c1ccc2nc(-c3ccccc3)[nH]c2c1: [NH-]c1ccc2nc(-c3ccccc3)[nH]c2c1; 1.778
Nc1ccc2c(c1)[N]C(c1ccccc1)=N2: Nc1ccc2nc(-c3ccccc3)[n-]c2c1; 2.777